# Computed acidities (gas phase, 298.15 K, from a machine-learned potential, ±0.6 kcal/mol)

## COC(=O)C1CCCCC1=O

ion formed: atom; deprotonation enthalpy (kcal/mol)
COC(=O)[C-]1CCCCC1=O: C; 348.9
COC(=O)C1CCC[CH-]C1=O: C; 363.4

## CC(=O)Oc1c(O)cccc1N(C)C

CC(=O)Oc1c([O-])cccc1N(C)C: O; 341.0
[CH2-]C(=O)Oc1c(O)cccc1N(C)C: C; 352.8